Calculated enthalpies of isomers of C10H13NO4Si (gas phase, 298.15 K, from a machine-learned potential, ±3 kJ/mol)

| isomer | enthalpy above the lowest of these (kJ/mol) |
| --- | --- |
| O=C(Cc1ccc([N+](=O)[O-])cc1)C[C@H](O)[SiH3] | 150 |
| CC(=O)CCO[SiH2]c1ccc([N+](=O)[O-])cc1 | 9 |
| CC(=O)C[SiH2]OCc1ccc([N+](=O)[O-])cc1 | 0 |